# Reaction enthalpies from bond strengths, computed (isolated molecules, 298.15 K, bond dissociation enthalpies in kcal/mol, from a machine-learned potential, ±0.6 kcal/mol)

COC(=O)c1ccnc(NC(C)=O)c1 + ammonia (N) -> CC(=O)Nc1cc(N)ccn1 + methyl formate (COC=O); broken C-C in COC(=O)c1ccnc(NC(C)=O)c1 105.9, N-H in ammonia (N) 107.2; formed C-N in CC(=O)Nc1cc(N)ccn1 107.1, C-H in methyl formate (COC=O) 99.4; ΔH 213.1 - 206.5 = 6.6 kcal/mol

COC(=O)c1ccnc(OC)c1 + chlorine (ClCl) -> COC(=O)c1cc(OC)ncc1Cl + hydrogen chloride (Cl); broken C-H in COC(=O)c1ccnc(OC)c1 115.8, Cl-Cl in chlorine (ClCl) 57.8; formed C-Cl in COC(=O)c1cc(OC)ncc1Cl 93.9, H-Cl in hydrogen chloride (Cl) 103.0; ΔH 173.6 - 196.9 = -23.3 kcal/mol

COc1cc(C#N)ccn1 + hydrogen bromide (Br) -> COc1cc(Br)ccn1 + hydrogen cyanide (C#N); broken C-C in COc1cc(C#N)ccn1 131.4, Br-H in hydrogen bromide (Br) 87.2; formed C-Br in COc1cc(Br)ccn1 81.4, C-H in hydrogen cyanide (C#N) 126.3; ΔH 218.6 - 207.7 = 10.9 kcal/mol

COc1cc(C(C)C)ccn1 + hydrogen ([H][H]) -> CC(C)c1ccncc1 + methanol (CO); broken C-O in COc1cc(C(C)C)ccn1 104.5, H-H in hydrogen ([H][H]) 104.1; formed C-H in CC(C)c1ccncc1 107.1, O-H in methanol (CO) 104.7; ΔH 208.6 - 211.8 = -3.2 kcal/mol